Relaxed molecules: computed positions (Å); atoms in no particular order

atom,x (Å),y (Å),z (Å)
C1,-0.469,0.368,2.596
O2,1.315,1.982,-1.668
H3,1.838,-0.332,-2.572
H4,-2.263,-0.774,2.415
C5,1.198,-0.040,0.912
C6,0.882,-0.783,-2.318
C7,-1.295,-0.572,1.981
H8,1.380,-2.603,-3.431
H9,-1.527,-1.955,0.379
H10,1.855,-2.031,-0.840
C11,-0.006,-2.667,-1.734
H12,-1.150,-0.097,-1.989
C13,0.498,-2.078,-3.069
H14,1.451,1.355,2.513
H15,2.170,0.188,0.492
H16,-1.207,1.621,-0.030
H17,-1.072,-2.479,-1.607
C18,-0.914,2.248,-0.874
H19,-0.370,0.576,-3.411
C20,0.789,0.634,2.059
H21,-0.571,3.214,-0.514
H22,0.053,2.770,3.637
H23,-1.793,2.371,-1.509
C24,-0.167,1.952,4.324
C25,0.383,-0.971,0.272
O26,-0.975,0.970,3.707
H27,-0.221,-1.985,-3.880
H28,-0.742,2.328,5.163
H29,0.190,-3.717,-1.525
C30,0.855,-1.621,-0.996
C31,-0.199,0.281,-2.371
C32,-0.870,-1.228,0.834
C33,0.182,1.552,-1.629
H34,0.769,1.523,4.688

SMILES: COc1ccc([C@H]2CC[C@H]2CC(C)=O)cc1

atom,x (Å),y (Å),z (Å)
H1,-0.347,1.363,-2.679
H2,0.617,-2.055,1.035
S3,-0.026,-0.585,2.731
C4,-0.020,-1.172,1.002
C5,0.490,-0.160,0.038
H6,-1.316,0.059,-1.008
H7,1.068,1.570,-1.834
C8,-0.286,0.378,-0.907
H9,-0.751,0.515,2.502
H10,1.516,0.170,0.156
N11,0.075,1.413,-1.768
H12,-1.022,-1.497,0.730

SMILES: N/C=C/CS

atom,x (Å),y (Å),z (Å)
C1,-0.695,-0.533,0.592
H2,1.207,-0.596,1.622
C3,0.342,0.061,1.532
H4,0.691,1.025,1.164
H5,-0.898,-1.247,-1.440
H6,-0.071,0.209,2.529
C7,0.496,1.575,-1.983
C8,0.211,0.519,-1.473
H9,-1.569,0.115,0.544
H10,-1.031,-1.499,0.971
H11,0.724,-1.387,-0.792
C12,-0.153,-0.739,-0.825
H13,0.747,2.499,-2.441

SMILES: C#CCCC

atom,x (Å),y (Å),z (Å)
H1,0.995,-2.454,-0.052
H2,-3.954,1.255,-1.040
H3,-0.516,1.935,-0.851
H4,4.400,-2.416,0.337
Cl5,-2.042,4.241,-0.097
O6,-1.788,0.346,-0.501
C7,0.415,-0.452,0.053
H8,-4.471,3.046,-0.974
C9,-3.716,2.287,-0.841
H10,2.964,-3.457,0.210
H11,3.506,-2.857,1.786
O12,3.028,-0.252,0.899
C13,2.588,-1.349,0.611
C14,-2.494,2.601,-0.434
N15,1.305,-1.527,0.173
C16,-1.358,1.656,-0.209
C17,-0.848,-0.623,-0.348
C18,3.406,-2.609,0.730
H19,-1.251,-1.595,-0.599
H20,0.855,0.495,0.315
H21,-1.023,1.727,0.830

SMILES: C=C(Cl)CO/C=C/NC(C)=O

atom,x (Å),y (Å),z (Å)
H1,-1.152,1.338,0.034
C2,-0.094,1.117,-0.107
C3,-0.138,-1.388,-0.043
H4,0.190,-0.091,1.626
N5,0.678,1.841,-0.814
Cl6,-1.912,-1.497,0.189
H7,0.285,-2.269,0.427
C8,0.428,-0.117,0.562
H9,1.512,-0.132,0.444
H10,0.037,-1.429,-1.114
H11,0.164,2.627,-1.205

SMILES: N=CCCCl

atom,x (Å),y (Å),z (Å)
C1,-1.421,1.367,-0.716
H2,1.379,-3.134,1.639
C3,0.831,-2.605,0.860
H4,1.017,1.257,1.653
C5,1.071,-1.128,1.034
N6,-0.492,2.068,-2.820
H7,1.532,2.411,-2.857
H8,1.915,1.820,-0.475
C9,0.021,0.964,1.319
H10,-2.493,1.674,-2.551
C11,1.349,-3.040,-0.515
O12,-0.064,-0.474,1.345
H13,-0.228,-2.820,0.963
H14,-1.863,-0.274,2.936
C15,0.170,-1.584,-2.413
C16,-0.166,1.408,-0.115
H17,1.169,-4.106,-0.651
H18,-0.288,-0.964,-3.145
C19,0.706,-2.280,-1.587
H20,-1.037,2.606,2.281
C21,-1.529,1.702,-2.058
H22,-2.294,1.071,-0.152
H23,2.425,-2.876,-0.560
C24,0.917,1.796,-0.892
H25,-2.583,1.293,3.613
C26,-1.016,1.523,2.239
C27,-1.868,0.806,2.968
O28,2.140,-0.594,0.888
C29,0.702,2.115,-2.229

SMILES: C#CCCC(=O)O[C@H](C=C)c1ccncc1